## Tautomers (computed, isolated molecules, 298.15 K, ±0.016 eV)

tautomer A: tautomer B; ΔH (A to B) (eV); ΔG (A to B) (eV)
O=C(O)c1ncn[nH]1: O=C(O)c1nc[nH]n1; 0.132; 0.132
O=C(O)c1nnc[nH]1: O=C(O)c1nc[nH]n1; -0.063; -0.062
OC(O)=C1N=CN=N1: O=C(O)c1nc[nH]n1; -1.068; -1.073
O=C(O)C1N=CN=N1: O=C(O)c1nc[nH]n1; -1.333; -1.306
C=CCOC=C=[N+]([O-])O: C=CCOC=C[N+](=O)[O-]; -1.691; -1.666